## Proton affinities, calculated (gas phase, 298.15 K, from a machine-learned potential, ±2 kJ/mol)

### CC(C)COC(=O)CCC(=O)O

ion formed: atom | proton affinity (kJ/mol)
CC(C)COC(=[OH+])CCC(=O)O: O | 892.3

### CC(=O)Nc1cncc(S)c1C(=O)Nc1cc[nH]n1

CC(=O)Nc1c[nH+]cc(S)c1C(=O)Nc1cc[nH]n1: N | 951.2
CC(=O)Nc1cncc(S)c1C(=O)Nc1cc[nH][nH+]1: N | 946.7
CC(=O)Nc1cncc(S)c1C(=[OH+])Nc1cc[nH]n1: O | 935.3
CC(=[OH+])Nc1cncc(S)c1C(=O)Nc1cc[nH]n1: O | 908.2

### NCCCCOO

[NH3+]CCCCOO: N | 968.1

### C#CCC(C)CCN

C#CCC(C)CC[NH3+]: N | 949.3

### CS(=O)(=O)CNC(=O)CCO

CS(=O)(=O)CNC(=[OH+])CCO: O | 891.1
CS(=O)(=O)CNC(=O)CC[OH2+]: O | 855.6